Distorted molecules, calculated forces (hartree/bohr, ±0.00018) and positions (bohr). Atoms in the order of the SMILES, hydrogens last

**OCc1cccc(S)c1**

Energy above the relaxed shape: 0.3173 hartree

atom Fx Fy Fz x y z
O1 -0.0273 0.0493 0.0247 2.298 -4.999 1.744
C2 0.3117 0.1943 0.0555 -0.074 -3.204 2.666
C3 -0.0885 0.0743 0.4451 -0.210 -1.143 0.869
C4 0.0440 0.0365 -0.0878 -1.123 1.251 2.304
C5 -0.0323 -0.0608 0.0982 -1.078 3.827 0.866
C6 -0.0036 -0.0817 -0.0764 -0.775 3.733 -1.594
C7 -0.0115 0.1667 0.0361 -0.350 0.998 -2.957
S8 0.0099 -0.1019 0.0223 0.271 1.702 -6.186
C9 0.0728 -0.0577 -0.4588 -0.037 -0.917 -1.277
H10 -0.0057 -0.0141 -0.0035 3.669 -3.777 1.939
H11 -0.2483 -0.2498 -0.0105 -1.129 -4.384 2.617
H12 -0.0138 -0.0144 -0.0725 0.361 -2.589 4.958
H13 -0.0044 -0.0098 0.0351 -0.792 1.527 4.222
H14 0.0154 -0.0261 -0.0157 -1.720 5.586 1.929
H15 0.0072 0.0139 -0.0159 -1.285 5.312 -2.712
H16 -0.0094 0.0629 -0.0129 0.850 -1.253 -6.315
H17 -0.0163 0.0184 0.0371 0.713 -2.602 -2.615

**C#C/C=C\CBr**

Energy above the relaxed shape: 0.2309 hartree

atom Fx Fy Fz x y z
C1 0.0986 -0.0549 -0.0674 2.606 -3.315 -1.768
C2 0.3390 -0.1790 -0.1777 0.663 -2.773 -0.767
C3 -0.5163 0.2480 0.2808 -0.991 -1.791 0.088
C4 0.0888 -0.0315 -0.0580 -1.736 0.731 1.044
C5 -0.0257 -0.1865 -0.2285 0.364 2.752 0.703
Br6 -0.0020 0.0042 -0.0171 -0.617 5.417 -1.581
H7 -0.0318 0.0226 0.0311 4.107 -4.232 -3.022
H8 0.0508 0.0184 -0.0234 -2.911 -3.024 0.813
H9 -0.0237 -0.0150 0.0038 -3.271 1.429 2.116
H10 0.0132 0.1435 0.2433 0.197 3.628 2.078
H11 0.0092 0.0302 0.0132 1.891 1.538 -0.035

**CO[C@](O)(S)CC(N)=O**

Energy above the relaxed shape: 0.1518 hartree

atom Fx Fy Fz x y z
C1 -0.0428 0.0397 0.0408 4.180 1.062 -1.493
O2 0.1341 -0.0273 -0.0100 1.977 0.387 0.304
C3 -0.0828 -0.1229 -0.0256 -0.078 1.568 -0.353
O4 -0.0507 -0.0869 -0.0746 -0.538 1.514 -2.821
S5 -0.0165 0.2000 0.0470 -0.142 4.432 0.447
C6 -0.0784 0.1164 -0.1192 -1.996 -0.094 1.369
C7 0.0077 -0.1716 -0.0353 -2.003 -2.531 0.696
N8 0.0107 0.0350 -0.0149 -1.987 -4.433 2.672
O9 -0.0061 0.0074 0.0362 -1.979 -3.198 -1.593
H10 -0.0122 -0.0112 -0.0181 4.440 3.137 -1.290
H11 0.0343 -0.0328 0.0293 5.871 0.462 -0.774
H12 -0.0111 -0.0010 -0.0193 3.918 0.304 -3.312
H13 0.0287 0.0648 0.0194 -1.283 -0.466 -3.208
H14 0.0295 -0.0318 0.0222 -1.990 5.703 -1.156
H15 0.0410 0.0301 0.1476 -1.533 0.434 2.992
H16 0.0266 -0.0201 -0.0010 -3.952 0.854 1.095
H17 -0.0090 -0.0286 -0.0361 -1.479 -3.648 4.452
H18 -0.0030 0.0409 0.0118 -1.674 -6.345 2.178

**F/C=C/C=N/C(F)(F)F**

Energy above the relaxed shape: 0.0529 hartree

atom Fx Fy Fz x y z
F1 0.0011 0.0007 0.0021 -1.951 -1.354 -6.503
C2 -0.0008 -0.0007 -0.0018 -0.566 -0.824 -4.480
C3 0.0001 -0.0015 0.0033 -1.596 -0.591 -2.195
C4 0.0029 0.0007 -0.0081 0.005 -0.011 -0.060
N5 0.0141 0.0184 0.0092 -0.935 0.226 2.154
C6 0.0125 0.0190 0.0015 0.843 0.796 4.078
F7 0.0183 0.0145 -0.0191 -0.321 1.014 6.280
F8 -0.0440 -0.0810 0.0160 2.434 3.623 3.507
F9 -0.0033 0.0276 -0.0034 2.606 -1.007 4.316
H10 0.0006 0.0002 -0.0002 1.420 -0.614 -4.904
H11 -0.0005 0.0001 -0.0001 -3.600 -0.823 -1.897
H12 -0.0010 0.0021 0.0006 2.024 0.214 -0.425